Tautomers, computed (gas phase, 298.15 K, from a machine-learned potential, ±0.3 kcal/mol)

tautomer A	tautomer B	ΔH (A to B) (kcal/mol)	ΔG (A to B) (kcal/mol)
Cc1ncn[nH]1	Cc1nnc[nH]1	5.6	5.9
Cc1ncn[nH]1	C=C1NC=NN1	28.7	29.1
Cc1ncn[nH]1	C=C1N=CNN1	35.8	36.5
N#CC1CCC(C(=O)O)CC1	N#CC1CCC(=C(O)O)CC1	25.3	24.9